## Bonds broken and formed (computed, gas phase, 298.15 K, bond dissociation enthalpies in kJ/mol, ±2 kJ/mol)

OCC1CSCS1 + methane, C -> COCC1CSCS1 + hydrogen, [H][H]
Broken: O-H in OCC1CSCS1 439, C-H in methane, C 438
Formed: O-C in COCC1CSCS1 347, H-H in hydrogen, [H][H] 435
ΔH = 877 - 782 = 95 kJ/mol

C#CCC(=O)OCC(N)=O + chloromethane, CCl -> COCC(N)=O + C#CCC(=O)Cl
Broken: O-C in C#CCC(=O)OCC(N)=O 412, C-Cl in chloromethane, CCl 350
Formed: O-C in COCC(N)=O 350, C-Cl in C#CCC(=O)Cl 350
ΔH = 762 - 700 = 62 kJ/mol